Reaction thermochemistry, calculated (isolated molecules, 298.15 K, ±0.6 to 1.2 kcal/mol)

reaction: reaction enthalpy (kcal/mol)
- COC(=O)c1nnon1 + C = COC=O + Cc1nnon1: -2.5
- COC(=O)c1nnon1 + ClCl = O=C(OCCl)c1nnon1 + Cl: -27.0
- COC(=O)c1occ2nnccc12 + O = CO + O=C(O)c1occ2nnccc12: 5.2
- COC(=O)c1ocnc1F + O[N+](=O)[O-] = COC(=O)c1oc([N+](=O)[O-])nc1F + O: -16.4
- COC(=O)c1ocnc1F + C = COC=O + Cc1ocnc1F: 4.0
- COC(=O)c1sc(C(N)(F)F)nc1S(=O)(=O)c1cncnn1 + O = CO + NC(F)(F)c1nc(S(=O)(=O)c2cncnn2)c(C(=O)O)s1: 6.2
- COC(=O)c1sc(C(N)(F)F)nc1S(=O)(=O)c1cncnn1 + O[N+](=O)[O-] = COC(=O)c1sc(C(N)(F)F)nc1S(=O)(=O)c1cnc([N+](=O)[O-])nn1 + O: -20.8
- COC(=O)n1c(C(F)F)nc(SC)c1C#N + ClCl = COC(=O)n1c(C(F)F)nc(SCCl)c1C#N + Cl: -25.6
- COC(=O)n1c(C(F)F)nc(SC)c1C#N + ClCl = COC(=O)n1c(C(F)(F)Cl)nc(SC)c1C#N + Cl: -25.0
- COC(=O)n1cc(C#N)cn1 + C = C#N + COC(=O)n1cc(C)cn1: 7.6
- COC(=O)n1cc(C#N)cn1 + ClCl = COC(=O)n1cc(C#N)c(Cl)n1 + Cl: -26.0
- COC(=O)n1cccn1 + O[N+](=O)[O-] = COC(=O)n1ccc([N+](=O)[O-])n1 + O: -24.9
- COC(=O)n1cccn1 + ClCl = COC(=O)n1ccc(Cl)n1 + Cl: -27.5